# Geometry and vibrations of O=C(c1ncno1)[C@H]1CC[C@@H](CO)C1, C9H12N2O3 (calculated, gas phase, Å, at the energy minimum)

26
C9H12N2O3
C 0.4280 0.8369 -0.2450
H -1.5607 0.1927 -2.6133
O 1.6936 -0.2836 3.1130
H -2.3593 -0.4655 0.7945
H -1.6325 1.4997 0.0026
C -1.4789 -0.0561 -1.5527
C -2.8613 -0.5029 -1.0964
H -0.8647 2.0392 -1.4777
H -3.2225 -1.3035 -1.7425
C 1.6763 0.2441 1.8892
H -3.5573 0.3381 -1.1933
C 0.8915 -0.3387 -1.1361
H -0.6298 -1.7298 -0.4907
C 3.6476 0.2612 2.5082
C 0.3611 0.3756 1.1853
N 2.8447 0.6027 1.4505
H -0.3237 -1.7992 -2.2221
H 1.1432 1.6577 -0.2896
H 1.2647 0.0764 -2.0733
H 1.6966 -0.9218 -0.6914
H 4.7128 0.4097 2.5241
O -0.6532 0.0927 1.7831
C -0.3933 -1.1266 -1.3688
C -0.9563 1.1953 -0.7965
O -2.8902 -1.0247 0.2168
N 3.0236 -0.2695 3.5221

Harmonic vibrations (cm^-1): 38, 46, 81, 121, 142, 158, 192, 254, 287, 306, 309, 353, 476, 501, 543, 598, 625, 653, 669, 732, 782, 825, 859, 902, 919, 923, 933, 950, 972, 976, 999, 1010, 1048, 1052, 1089, 1132, 1146, 1178, 1182, 1188, 1225, 1256, 1265, 1265, 1305, 1322, 1333, 1339, 1354, 1364, 1403, 1409, 1443, 1489, 1496, 1502, 1514, 1520, 1596, 1757, 2996, 3040, 3054, 3057, 3064, 3080, 3089, 3106, 3111, 3116, 3277, 3768
Zero-point energy: 557 kJ/mol
Entropy at 298.15 K (vibrations below 60 cm^-1 counted as 60): 460.5 J/(mol K)
Rotational constants (GHz): 1.677, 0.402, 0.361